Distorted molecules: calculated positions (Å) and forces (eV/Å, ±0.009); atoms in the order of the SMILES, hydrogens last

C=C[C@@H]1NC(=O)[C@H]1C#N:

Energy above the relaxed shape: 4.037 eV

Positions:
C1 -2.327 1.236 -0.385
C2 -0.842 1.152 -0.207
C3 -0.271 -0.078 0.260
N4 0.739 -0.077 1.505
C5 1.781 -0.341 0.800
O6 3.131 -0.613 1.051
C7 0.998 -0.517 -0.477
C8 0.991 -1.845 -1.338
N9 0.918 -2.862 -1.705
H10 -2.755 0.366 -0.211
H11 -2.619 2.097 -0.516
H12 -0.277 2.044 -0.165
H13 -1.007 -0.957 0.363
H14 0.490 0.164 2.464
H15 1.346 0.239 -1.248

Forces:
C1 11.801 -4.954 1.703
C2 -6.818 0.630 0.362
C3 0.944 -3.346 1.302
N4 -4.657 1.622 0.690
C5 9.864 -3.942 -0.248
O6 -7.787 1.993 -1.052
C7 1.333 -0.493 -4.421
C8 0.618 12.058 6.795
N9 -0.696 -10.082 -4.199
H10 -2.721 -3.395 0.454
H11 -3.845 8.192 -1.667
H12 0.663 0.764 -0.340
H13 0.990 1.523 -0.013
H14 0.819 -0.050 -0.351
H15 -0.506 -0.520 0.982

O=C1N[C@@H](S)[C@H]1C1CCC1:

Energy above the relaxed shape: 9.807 eV

Positions:
O1 -0.185 -2.269 -1.290
C2 -0.786 -1.782 -0.488
N3 -1.767 -1.779 0.700
C4 -1.975 -0.490 0.756
S5 -1.661 0.210 2.487
C6 -0.973 -0.090 -0.589
C7 0.069 0.827 -0.026
C8 1.412 0.262 0.590
C9 2.216 1.116 -0.617
C10 0.746 0.808 -1.472
H11 -1.959 -2.579 1.212
H12 -2.991 -0.137 0.635
H13 -0.527 -0.030 2.405
H14 -1.733 0.275 -1.289
H15 -0.121 1.654 0.043
H16 1.332 0.795 1.458
H17 1.381 -0.598 0.443
H18 3.139 0.526 -0.989
H19 2.537 2.033 -0.166
H20 0.877 1.698 -2.252
H21 1.175 0.108 -2.073

Forces:
O1 3.783 -6.283 -4.348
C2 -5.093 8.929 5.079
N3 4.279 -4.933 -5.077
C4 -1.471 5.225 0.748
S5 -6.783 1.486 -0.506
C6 -4.244 -2.356 6.993
C7 4.557 -17.605 -7.896
C8 -1.144 15.644 -1.880
C9 -0.330 -4.463 1.068
C10 5.790 7.632 0.047
H11 -0.778 -1.127 1.424
H12 -0.456 -0.128 -0.320
H13 7.349 -1.480 -0.109
H14 0.941 0.086 -0.409
H15 -4.045 15.805 2.482
H16 1.296 -0.034 3.132
H17 0.304 -13.753 -1.218
H18 -1.441 1.081 0.442
H19 -0.365 0.898 -0.452
H20 -1.885 -1.122 1.631
H21 -0.263 -3.503 -0.832

COc1ccc(-c2ccc([N+](=O)[O-])cc2)s1:

Energy above the relaxed shape: 1.929 eV

Positions:
C1 -2.044 3.617 3.297
O2 -2.239 3.172 2.020
C3 -1.308 2.154 1.636
C4 -0.264 1.520 2.395
C5 0.330 0.556 1.699
C6 -0.112 0.398 0.315
C7 0.376 -0.551 -0.636
C8 1.556 -1.155 -0.658
C9 1.998 -2.071 -1.497
C10 1.064 -2.391 -2.543
N11 1.599 -3.378 -3.520
O12 0.817 -3.696 -4.349
O13 2.691 -3.856 -3.471
C14 -0.190 -1.861 -2.677
C15 -0.603 -0.984 -1.726
S16 -1.440 1.467 0.030
H17 -1.104 4.116 3.376
H18 -2.155 2.831 4.014
H19 -2.814 4.412 3.381
H20 -0.113 1.890 3.415
H21 1.207 0.020 2.095
H22 2.265 -0.809 0.234
H23 2.983 -2.500 -1.518
H24 -0.838 -2.199 -3.440
H25 -1.561 -0.610 -1.738

Forces:
C1 -1.032 1.907 0.539
O2 1.725 -3.040 -2.879
C3 -0.334 0.299 0.637
C4 -3.981 4.164 0.970
C5 2.193 -2.667 -3.804
C6 0.705 0.567 3.532
C7 -5.859 -0.245 -3.502
C8 4.147 2.355 5.815
C9 -1.398 -1.993 -4.040
C10 3.964 -0.856 1.122
N11 -1.174 0.940 1.010
O12 -2.647 -0.755 -2.660
O13 2.415 -0.039 1.190
C14 0.085 -0.268 0.287
C15 3.705 0.839 2.570
S16 0.280 0.444 1.007
H17 0.914 0.168 0.352
H18 -0.133 -0.338 0.651
H19 0.362 -0.654 0.563
H20 0.333 -0.605 -0.481
H21 -0.656 0.053 -0.380
H22 -1.239 -0.812 -1.992
H23 0.004 -0.092 0.149
H24 -0.434 -0.234 -0.710
H25 -1.941 0.859 0.050

Nc1ccc([C@@H](O)/C=C\c2ccc(Cl)cc2)cc1:

Energy above the relaxed shape: 3.005 eV

Positions:
N1 -2.003 -2.949 -4.377
C2 -1.618 -2.048 -3.455
C3 -2.391 -0.945 -3.120
C4 -1.985 -0.068 -2.094
C5 -0.751 -0.173 -1.426
C6 -0.324 0.710 -0.406
O7 -0.468 2.042 -0.884
C8 -1.094 0.611 0.813
C9 -0.789 0.642 2.238
C10 0.634 0.901 2.537
C11 1.468 1.865 1.985
C12 2.661 2.093 2.351
C13 3.216 1.400 3.391
Cl14 4.823 1.735 3.997
C15 2.418 0.500 4.133
C16 1.078 0.254 3.695
C17 -0.048 -1.327 -1.722
C18 -0.359 -2.244 -2.813
H19 -1.589 -3.795 -4.348
H20 -3.016 -2.954 -4.602
H21 -3.255 -0.757 -3.613
H22 -2.585 0.784 -1.933
H23 0.734 0.480 -0.107
H24 -0.103 2.115 -1.705
H25 -2.216 0.416 0.695
H26 -1.469 0.525 2.885
H27 1.047 2.388 1.105
H28 3.382 2.835 1.909
H29 2.810 -0.033 4.977
H30 0.519 -0.400 4.164
H31 0.959 -1.516 -1.251
H32 0.214 -3.101 -2.946

Forces:
N1 -3.640 2.335 -1.735
C2 2.148 -0.022 1.416
C3 2.753 0.354 2.442
C4 0.512 -0.456 -1.204
C5 -1.661 -3.398 -2.107
C6 2.499 1.709 1.285
O7 -1.305 0.625 3.733
C8 -4.037 -0.678 5.956
C9 6.251 1.649 -11.408
C10 -1.148 -0.789 3.094
C11 -6.821 -0.355 -4.353
C12 7.618 2.432 0.983
C13 -0.344 -1.554 2.722
Cl14 -0.349 -0.030 -0.410
C15 -0.712 0.120 -1.177
C16 4.918 3.538 -2.259
C17 2.251 -1.889 -1.907
C18 -2.305 3.458 2.506
H19 1.396 -3.156 0.031
H20 1.399 -0.180 0.195
H21 -2.581 0.465 -1.364
H22 -0.661 0.808 0.337
H23 -0.519 0.290 -0.561
H24 1.548 0.095 -3.405
H25 1.553 0.323 -0.326
H26 -4.926 -1.000 4.865
H27 0.280 -0.037 0.662
H28 -1.282 -0.633 0.055
H29 0.197 0.008 0.233
H30 -2.741 -3.104 2.345
H31 -1.227 0.307 -0.236
H32 0.936 -1.235 -0.409